Proton affinities (computed, isolated molecules, 298.15 K, machine-learned potential, ±2 kJ/mol)

**CCC(C#N)CCCO**

ion formed: atom; proton affinity (kJ/mol)
CCC(C#N)CCC[OH2+]: O; 837
CCC(C#[NH+])CCCO: N; 827

**O=[N+]([O-])c1cc(CO)ccn1**

O=[N+]([O-])c1cc(CO)cc[nH+]1: N; 896
O=[N+]([O-])c1cc(C[OH2+])ccn1: O; 728